Reaction thermochemistry, computed (isolated molecules, 298.15 K, ±0.6 kcal/mol)

reaction: type, reaction enthalpy (kcal/mol), Gibbs energy of reaction (kcal/mol)
NCNC(=O)C(N)CN + chlorine (ClCl) = NCNC(=O)C(N)C(N)Cl + hydrogen chloride (Cl): chlorination of a saturated carbon, -34.3, -33.1
NCNC(=O)C(N)CN + methane (C) = CC(N)C(=O)NCN + methylamine (CN): exchange of groups with methane, 5.0, 2.9
NCNC(=O)C(N)Cc1ccccc1 + chlorine (ClCl) = NCNC(=O)C(N)Cc1cccc(Cl)c1 + hydrogen chloride (Cl): chlorination of the aromatic ring, -29.5, -28.8
NCNC(=O)C(N)Cc1ccccc1 + nitric acid (O[N+](=O)[O-]) = NCNC(=O)C(N)Cc1cccc([N+](=O)[O-])c1 + water (O): nitration of the aromatic ring with nitric acid, -29.9, -28.1
NCNC(=O)C(N)N + water (O) = NC(N)C(=O)O + NCN: hydrolysis of the C(=O)-N bond, 9.3, 8.6
NCNC(=O)C(N)N + chlorine (ClCl) = NCNC(=O)C(N)(N)Cl + hydrogen chloride (Cl): chlorination of a saturated carbon, -33.7, -33.1
NCNC(=O)C(N)O + chlorine (ClCl) = NCNC(=O)C(N)(O)Cl + hydrogen chloride (Cl): chlorination of a saturated carbon, -32.4, -31.8
NCNC(=O)C(N)O = NCNC(=O)C(N)=O + hydrogen ([H][H]): loss of hydrogen from the alcohol, 1.8, -7.1
NCNC(=O)C(N)[N+](=O)[O-] + 3 hydrogen ([H][H]) = NCNC(=O)C(N)N + 2 water (O): reduction of the nitro group with hydrogen, -107.4, -103.9
Nc1ccc(C(N)C(=O)NCC2CCC2)cc1 + methane (C) = CC(=O)NCC1CCC1 + NCc1ccc(N)cc1: exchange of groups with methane, 7.0, 2.4
Nc1ccc(C(N)C(=O)NCC2CCC2)cc1 + chlorine (ClCl) = Nc1ccc(C(N)C(=O)NCC2CCC2Cl)cc1 + hydrogen chloride (Cl): chlorination of a saturated carbon, -33.8, -32.4